Relaxed molecules, computed positions (Å). Atoms in the order of the SMILES, hydrogens last

27
C7H15N2O2P
C -2.233 -1.597 3.072
N -2.842 -0.861 1.976
C -3.376 -1.743 0.952
C -2.014 0.192 1.457
C -0.720 -0.236 0.773
O -0.306 -1.350 0.651
O -0.097 0.891 0.310
N 1.169 0.615 -0.287
C 1.624 1.688 -0.804
P 3.291 1.717 -1.524
C 3.592 -0.075 -1.722
C 2.821 2.182 -3.240
H -1.908 -0.895 3.840
H -1.375 -2.202 2.762
H -2.982 -2.253 3.511
H -2.612 -2.372 0.482
H -3.860 -1.146 0.180
H -4.128 -2.387 1.401
H -1.738 0.872 2.265
H -2.581 0.781 0.733
H 1.053 2.616 -0.757
H 2.763 -0.572 -2.223
H 3.730 -0.530 -0.744
H 4.506 -0.204 -2.299
H 2.391 3.183 -3.243
H 3.722 2.205 -3.850
H 2.109 1.481 -3.674

Bonds of each atom but hydrogen, with their lengths:
C1: N2 1.454, H13 1.090, H14 1.095, H15 1.088
N2: C1 1.454, C3 1.453, C4 1.437
C3: N2 1.453, H16 1.096, H17 1.089, H18 1.087
C4: N2 1.437, C5 1.525, H19 1.092, H20 1.092
C5: C4 1.525, O6 1.195, O7 1.368
O6: C5 1.195
O7: C5 1.368, N8 1.427
N8: O7 1.427, C9 1.275
C9: N8 1.275, P10 1.816, H21 1.091
P10: C9 1.816, C11 1.828, C12 1.839
C11: P10 1.828, H22 1.089, H23 1.087, H24 1.089
C12: P10 1.839, H25 1.089, H26 1.088, H27 1.089

Double bonds: C5=O6, N8=C9

N8=C9 E: O7 and P10 on opposite sides

SMILES: CN(C)CC(=O)O/N=C/P(C)C

7
CH4O2
C 0.366 -0.196 -0.630
O -0.788 -0.361 0.167
O -0.433 0.172 1.470
H 0.109 -0.645 -1.587
H 0.604 0.860 -0.765
H 1.216 -0.716 -0.192
H -1.075 0.888 1.536

Bonds of each atom but hydrogen, with their lengths:
C1: O2 1.412, H4 1.088, H5 1.091, H6 1.088
O2: C1 1.412, O3 1.452
O3: O2 1.452, H7 0.964

SMILES: COO

22
C7H13PS
C 0.243 -0.474 -4.032
C -0.839 -0.099 -3.350
C -0.915 1.160 -2.555
S -1.149 0.849 -0.778
C 0.369 0.066 -0.414
C 0.867 -0.044 0.827
P 0.082 0.671 2.298
C 1.360 0.223 3.539
C -1.155 -0.645 2.664
H 0.265 -1.399 -4.589
H 1.132 0.144 -4.054
H -1.717 -0.734 -3.330
H -1.788 1.751 -2.835
H -0.026 1.774 -2.697
H 0.867 -0.388 -1.263
H 1.796 -0.593 0.947
H 1.622 -0.835 3.493
H 2.254 0.821 3.373
H 0.985 0.450 4.536
H -1.643 -0.420 3.613
H -1.916 -0.649 1.884
H -0.693 -1.630 2.719

Bonds of each atom but hydrogen, with their lengths:
C1: C2 1.333, H10 1.080, H11 1.083
C2: C1 1.333, C3 1.491, H12 1.084
C3: C2 1.491, S4 1.819, H13 1.091, H14 1.090
S4: C3 1.819, C5 1.746
C5: S4 1.746, C6 1.342, H15 1.084
C6: C5 1.342, P7 1.814, H16 1.086
P7: C6 1.814, C8 1.837, C9 1.843
C8: P7 1.837, H17 1.091, H18 1.088, H19 1.089
C9: P7 1.843, H20 1.091, H21 1.090, H22 1.089

Double bonds: C1=C2, C5=C6

C5=C6 Z: S4 and P7 on the same side

SMILES: C=CCS/C=C\P(C)C

16
C5H8N2S
C -0.368 -0.589 -2.304
N -0.480 -0.782 -0.871
C -0.814 0.190 -0.122
C -1.102 1.527 -0.628
N -1.365 2.578 -1.036
C -0.887 0.023 1.364
S 0.505 0.844 2.173
C 1.833 -0.228 1.602
H -0.596 0.424 -2.639
H 0.646 -0.850 -2.601
H -1.038 -1.294 -2.792
H -1.784 0.496 1.761
H -0.892 -1.038 1.599
H 2.754 0.168 2.023
H 1.905 -0.224 0.517
H 1.684 -1.246 1.956

Bonds of each atom but hydrogen, with their lengths:
C1: N2 1.450, H9 1.091, H10 1.088, H11 1.088
N2: C1 1.450, C3 1.272
C3: N2 1.272, C4 1.458, C6 1.497
C4: C3 1.458, N5 1.158
N5: C4 1.158
C6: C3 1.497, S7 1.807, H12 1.089, H13 1.087
S7: C6 1.807, C8 1.800
C8: S7 1.800, H14 1.087, H15 1.087, H16 1.088

Double bond: N2=C3
Triple bond: C4#N5

N2=C3 E: C1 and C6 on opposite sides

SMILES: C/N=C(\C#N)CSC

28
C9H18Si
C 1.635 -0.208 -2.352
C 0.849 -0.070 -1.078
C -0.345 -0.676 -0.924
Si -1.483 -0.644 0.553
C -1.984 1.104 0.991
C -0.702 -1.463 2.046
C -3.012 -1.608 0.078
C 1.447 0.750 0.003
C 2.934 1.002 0.083
C 2.013 2.123 -0.287
H 1.035 -0.690 -3.119
H 2.531 -0.811 -2.190
H 1.966 0.760 -2.734
H -0.695 -1.245 -1.784
H -2.676 1.106 1.836
H -2.482 1.583 0.148
H -1.127 1.722 1.262
H -0.447 -2.500 1.825
H -1.394 -1.461 2.890
H 0.212 -0.961 2.365
H -3.723 -1.653 0.903
H -3.517 -1.149 -0.773
H -2.759 -2.633 -0.199
H 0.951 0.669 0.960
H 3.381 1.012 1.065
H 3.555 0.589 -0.695
H 2.012 2.456 -1.314
H 1.825 2.897 0.441

Bonds of each atom but hydrogen, with their lengths:
C1: C2 1.503, H11 1.087, H12 1.092, H13 1.092
C2: C1 1.503, C3 1.348, C8 1.483
C3: C2 1.348, Si4 1.865, H14 1.089
Si4: C3 1.865, C5 1.870, C6 1.873, C7 1.869
C5: Si4 1.870, H15 1.092, H16 1.090, H17 1.091
C6: Si4 1.873, H18 1.091, H19 1.091, H20 1.090
C7: Si4 1.869, H21 1.090, H22 1.091, H23 1.091
C8: C2 1.483, C9 1.510, C10 1.513, H24 1.081
C9: C8 1.510, C10 1.497, H25 1.079, H26 1.078
C10: C8 1.513, C9 1.497, H27 1.080, H28 1.079

Double bond: C2=C3

C2=C3 Z: C8 and Si4 on the same side

SMILES: C/C(=C/[Si](C)(C)C)C1CC1

17
C5H9NOS
N 2.669 0.250 0.059
C 1.554 0.061 -0.188
C 0.141 -0.214 -0.467
C -0.011 -1.625 -1.038
S 0.821 -1.882 -2.623
C -0.693 -0.037 0.807
C -0.620 1.369 1.360
O -1.118 2.244 0.357
H -0.189 0.510 -1.212
H -1.065 -1.808 -1.237
H 0.329 -2.366 -0.316
H 2.066 -1.690 -2.171
H -1.730 -0.272 0.566
H -0.355 -0.742 1.569
H -1.224 1.435 2.269
H 0.414 1.617 1.616
H -0.989 3.148 0.646

Bonds of each atom but hydrogen, with their lengths:
N1: C2 1.158
C2: N1 1.158, C3 1.466
C3: C2 1.466, C4 1.530, C6 1.533, H9 1.090
C4: C3 1.530, S5 1.808, H10 1.088, H11 1.089
S5: C4 1.808, H12 1.338
C6: C3 1.533, C7 1.513, H13 1.090, H14 1.092
C7: C6 1.513, O8 1.421, H15 1.093, H16 1.094
O8: C7 1.421, H17 0.958

Triple bond: N1#C2

C3 [C@@H]: H9, C4, C6 clockwise seen from C2

SMILES: N#C[C@@H](CS)CCO